Isomers of C10H17NO, computed (gas phase, 298.15 K, from a machine-learned potential, ±0.01 eV)

isomer: ΔH relative to the lowest isomer listed (eV)
C=C[C@@H](CN)C[C@@H](C=C)C(C)=O: 0.000
C=C[C@@H](CN)C[C@H](C=C)C(C)=O: 0.028